Reaction thermochemistry, computed (isolated molecules, 298.15 K, from a machine-learned potential, ±3 kJ/mol)

reaction	heat of reaction (kJ/mol)	ΔG (kJ/mol)
CNc1oc([Si](C)(C)CC=NO)cc1[N+](=O)[O-] + O (water) → CNc1ccc([Si](C)(C)CC=NO)o1 + O[N+](=O)[O-] (nitric acid)	147.7	141.5
CNc1cc([N+](=O)[O-])c([Si](C)(C)CC=NO)o1 + O (water) → CNc1ccc([Si](C)(C)CC=NO)o1 + O[N+](=O)[O-] (nitric acid)	128.3	119.0
CNc1oc([Si](C)(C)CC=NO)cc1Cl + Cl (hydrogen chloride) → CNc1ccc([Si](C)(C)CC=NO)o1 + ClCl (chlorine)	106.0	105.7
C[Si](C)(CC=NO)c1ccc(NCCl)o1 + Cl (hydrogen chloride) → CNc1ccc([Si](C)(C)CC=NO)o1 + ClCl (chlorine)	124.1	121.8
CS(=O)(=O)OCCC1CC=CCC1 → C=CCCOS(C)(=O)=O + C=CC=C (1,3-butadiene)	169.4	106.8
CCCCOS(C)(=O)=O → C=CCCOS(C)(=O)=O + [H][H] (hydrogen)	128.6	95.1
C=CC (propene) + CCOS(C)(=O)=O → C=CCCOS(C)(=O)=O + C (methane)	-7.3	5.0
CC(Br)CCOS(C)(=O)=O → C=CCCOS(C)(=O)=O + Br (hydrogen bromide)	88.9	42.2
O=[N+]([O-])c1cc(Br)oc1C1CC1 + O (water) → Brc1ccc(C2CC2)o1 + O[N+](=O)[O-] (nitric acid)	119.1	113.3
ClC1(c2ccc(Br)o2)CC1 + Cl (hydrogen chloride) → Brc1ccc(C2CC2)o1 + ClCl (chlorine)	114.7	111.5
CC(C)c1ccc(Br)o1 → Brc1ccc(C2CC2)o1 + [H][H] (hydrogen)	157.3	124.4
ClC1CC1c1ccc(Br)o1 + Cl (hydrogen chloride) → Brc1ccc(C2CC2)o1 + ClCl (chlorine)	112.6	109.3
N#CCC(CCl)O[N+](=O)[O-] + Cl (hydrogen chloride) → CC(CC#N)O[N+](=O)[O-] + ClCl (chlorine)	105.1	102.4
CC#N (acetonitrile) + CC(C)O[N+](=O)[O-] → CC(CC#N)O[N+](=O)[O-] + C (methane)	2.9	7.7
CC(Cl)(CC#N)O[N+](=O)[O-] + Cl (hydrogen chloride) → CC(CC#N)O[N+](=O)[O-] + ClCl (chlorine)	108.4	104.0
C#N (hydrogen cyanide) + CCC(C)O[N+](=O)[O-] → CC(CC#N)O[N+](=O)[O-] + C (methane)	-30.6	-28.9
CC(C)N1CCC(F)C1Cl + Cl (hydrogen chloride) → CC(C)N1CCC(F)C1 + ClCl (chlorine)	152.1	150.8
CC (ethane) + CCN1CCC(F)C1 → CC(C)N1CCC(F)C1 + C (methane)	-20.1	-14.8
CC(CCl)N1CCC(F)C1 + Cl (hydrogen chloride) → CC(C)N1CCC(F)C1 + ClCl (chlorine)	116.7	114.3
N#Cc1ccc(C(Cl)c2ccccc2)s1 + Cl (hydrogen chloride) → N#Cc1ccc(Cc2ccccc2)s1 + ClCl (chlorine)	112.0	108.9
Cc1ccc(C#N)s1 + Cc1ccccc1 (toluene) → N#Cc1ccc(Cc2ccccc2)s1 + C (methane)	-10.5	4.1
N#Cc1cc([N+](=O)[O-])c(Cc2ccccc2)s1 + O (water) → N#Cc1ccc(Cc2ccccc2)s1 + O[N+](=O)[O-] (nitric acid)	110.5	101.8
NC(=O)c1ccc(Cc2ccccc2)s1 → N#Cc1ccc(Cc2ccccc2)s1 + O (water)	78.6	31.5
NCCNC(=O)c1cccc(CCCl)c1 → C=Cc1cccc(C(=O)NCCN)c1 + Cl (hydrogen chloride)	54.5	9.6
NCCNC(=O)c1cccc(C(Br)CBr)c1 → C=Cc1cccc(C(=O)NCCN)c1 + BrBr (bromine)	110.0	60.0
C=Cc1cccc(C(=O)NCCN)c1[N+](=O)[O-] + O (water) → C=Cc1cccc(C(=O)NCCN)c1 + O[N+](=O)[O-] (nitric acid)	96.9	88.7
CCc1cccc(C(=O)NCCN)c1 → C=Cc1cccc(C(=O)NCCN)c1 + [H][H] (hydrogen)	117.4	81.6
N#CCC1CC=CCC1C(=O)CC(N)=O → N#CCC=CC(=O)CC(N)=O + C=CC=C (1,3-butadiene)	173.4	107.2
N#CCC(Br)C(Br)C(=O)CC(N)=O → N#CCC=CC(=O)CC(N)=O + BrBr (bromine)	99.7	48.9
N#CCC(Cl)CC(=O)CC(N)=O → N#CCC=CC(=O)CC(N)=O + Cl (hydrogen chloride)	58.6	11.6
CCC(=O)C=CCC#N + NC=O (formamide) → N#CCC=CC(=O)CC(N)=O + C (methane)	-33.4	-21.0
Nc1ccc(C(O)Cl)cc1 + 2 O (water) → O=[N+]([O-])c1ccc(C(O)Cl)cc1 + 3 [H][H] (hydrogen)	461.5	448.1
O=[N+]([O-])c1ccc(C(O)O)cc1 + Cl (hydrogen chloride) → O=[N+]([O-])c1ccc(C(O)Cl)cc1 + O (water)	4.9	1.9
O=[N+]([O-])c1ccc(C(O)Cl)cc1[N+](=O)[O-] + O (water) → O=[N+]([O-])c1ccc(C(O)Cl)cc1 + O[N+](=O)[O-] (nitric acid)	77.7	70.9
O=C(Cl)c1ccc([N+](=O)[O-])cc1 + [H][H] (hydrogen) → O=[N+]([O-])c1ccc(C(O)Cl)cc1	-43.4	-7.6
C=COC(CC#N)CCO → C=COC(C=C)CC#N + O (water)	44.9	-2.6
C=COC(C)C=C + CC#N (acetonitrile) → C=COC(C=C)CC#N + C (methane)	-1.1	4.9
C=CC(CC#N)OC1CC=CCC1 → C=COC(C=C)CC#N + C=CC=C (1,3-butadiene)	164.5	102.4
C=COC(C=C)C(Cl)C#N + Cl (hydrogen chloride) → C=COC(C=C)CC#N + ClCl (chlorine)	95.9	93.8
CC(C)c1cccc(S(=O)(=O)NC=O)c1 + [H][H] (hydrogen) → CC(C)c1cccc(S(=O)(=O)NCO)c1	-46.4	-8.2
CC(C)(Cl)c1cccc(S(=O)(=O)NCO)c1 + Cl (hydrogen chloride) → CC(C)c1cccc(S(=O)(=O)NCO)c1 + ClCl (chlorine)	116.7	113.8
CC (ethane) + CCc1cccc(S(=O)(=O)NCO)c1 → CC(C)c1cccc(S(=O)(=O)NCO)c1 + C (methane)	-16.7	-11.4
CC(C)c1cccc(S(=O)(=O)NCO)c1[N+](=O)[O-] + O (water) → CC(C)c1cccc(S(=O)(=O)NCO)c1 + O[N+](=O)[O-] (nitric acid)	95.7	86.4
CC(C)(C)C(N)(O)c1cc([N+](=O)[O-])sn1 + O (water) → CC(C)(C)C(N)(O)c1ccsn1 + O[N+](=O)[O-] (nitric acid)	95.8	90.4
CC(C)(C)C (neopentane) + NC(O)c1ccsn1 → CC(C)(C)C(N)(O)c1ccsn1 + C (methane)	-22.4	-14.9
CC(C)(C)C(N)(O)c1cc(Cl)sn1 + Cl (hydrogen chloride) → CC(C)(C)C(N)(O)c1ccsn1 + ClCl (chlorine)	104.8	102.8
CC(C)(C)C(N)(O)c1nscc1Cl + Cl (hydrogen chloride) → CC(C)(C)C(N)(O)c1ccsn1 + ClCl (chlorine)	95.4	91.7